Calculated proton affinities of CC1CCC(=O)C(CO)C1 (isolated molecules, 298.15 K, machine-learned potential, ±2 kJ/mol):

| ion formed | atom | proton affinity (kJ/mol) |
| --- | --- | --- |
| CC1CCC(=[OH+])C(CO)C1 | O | 877 |